# Heats of reaction, calculated (gas phase, 298.15 K, ±1.3 to 4 kJ/mol)

| reaction | heat of reaction (kJ/mol) | ΔG (kJ/mol) | log10 K |
| --- | --- | --- | --- |
| C=CC1COC(OS(C)(=O)=O)C1 + Br -> CS(=O)(=O)OC1CC(CCBr)CO1 | -70.0 | -23.2 | 4.1 |
| C=CCSC=CSC + OO -> C=CCS(=O)C=CSC + O | -210.3 | -204.6 | 35.9 |
| O=Cc1cccc2ccc(F)cc12 + O[N+](=O)[O-] -> O=Cc1cccc2cc([N+](=O)[O-])c(F)cc12 + O | -93.9 | -88.5 | 15.5 |
| CC(=O)NN1CCC(Br)CC1=O + N -> CC(=O)NN1CCC(N)CC1=O + Br | 14.9 | 19.2 | -3.4 |
| CCCC=NCF + C -> CC + CCC=NCF | 10.5 | 7.7 | -1.3 |
| NC1=CCCS1(=O)=O + Cl -> NC1(Cl)CCCS1(=O)=O | -50.9 | -4.5 | 0.8 |
| CBr + N -> CN + Br | 25.0 | 24.7 | -4.3 |
| N#Cc1ccnc(-c2ccc(C(F)(F)F)cc2)n1 + ClCl -> N#Cc1ccnc(-c2ccc(C(F)(F)F)c(Cl)c2)n1 + Cl | -108.0 | -104.3 | 18.3 |
| NC(C=O)C(=O)NCBr + ClCl -> NC(Cl)(C=O)C(=O)NCBr + Cl | -115.2 | -111.5 | 19.5 |
| Clc1ncco1 + O[N+](=O)[O-] -> O=[N+]([O-])c1cnc(Cl)o1 + O | -88.4 | -83.5 | 14.6 |
| CC(C)(C)C1CC(Br)CCC1=O + [H][H] -> CC(C)(C)C1CC(Br)CCC1O | -61.7 | -23.6 | 4.1 |
| COC(=O)c1ccc(C(C)C)cc1 + ClCl -> COC(=O)c1ccc(C(C)C)c(Cl)c1 + Cl | -119.3 | -116.4 | 20.4 |